## Computed isomers (gas phase, 298.15 K)

### C4H6F3NO4 (±2 kJ/mol)

| isomer | ΔH relative to the lowest isomer listed (kJ/mol) |
| --- | --- |
| NCOC(=O)OCOC(F)(F)F | 0 |
| O=C(O)[C@H](NCO)OC(F)(F)F | 23 |
| COCN(OC(F)(F)F)C(=O)O | 173 |
| CO[C@](O)(CC(F)(F)F)[N+](=O)[O-] | 297 |

### C6H9NO2 (±1.7 kJ/mol)

| isomer | ΔH relative to the lowest isomer listed (kJ/mol) |
| --- | --- |
| C=C(/C=C/C(=O)O)CN | 0 |
| C=C(N)/C=C/C(=O)OC | 17 |
| C=C(/C=C\N)C(=O)OC | 30 |

### C9H9F3N2O (±3 kJ/mol)

| isomer | ΔH relative to the lowest isomer listed (kJ/mol) |
| --- | --- |
| Nc1ccc(/C=N/COC(F)(F)F)cc1 | 0 |
| Nc1ccc(C/N=C\OC(F)(F)F)cc1 | 16 |
| C/N=C(\Cc1ccncc1)OC(F)(F)F | 35 |
| Nc1ccc(/C(CC(F)(F)F)=N/O)cc1 | 89 |
| Nc1ccc(C[C@H](N=O)C(F)(F)F)cc1 | 179 |

### C12H15N (±1 kJ/mol)

| isomer | ΔH relative to the lowest isomer listed (kJ/mol) |
| --- | --- |
| N/C=C\c1cccc(C2CCC2)c1 | 0 |
| N/C=C/c1cccc(C2CCC2)c1 | 2 |

### C8H13NO (±1.9 kJ/mol)

| isomer | ΔH relative to the lowest isomer listed (kJ/mol) |
| --- | --- |
| C#CCC(C)(C)NC(C)=O | 0 |
| C#CC(C)(C)CNC(C)=O | 4 |
| C=CC/C=C\OCC(=C)N | 101 |
| C=CC(=C)CO/C=C/CN | 119 |
| C=C(CO/C=C\N)C1CC1 | 141 |

### C7H11BrO (±1.7 kJ/mol)

| isomer | ΔH relative to the lowest isomer listed (kJ/mol) |
| --- | --- |
| CCCC(=O)/C=C/CBr | 0 |
| CCC/C=C/C(=O)CBr | 7 |
| CC(C)/C=C/[C@H](Br)C=O | 24 |
| C=CO[C@H](Br)/C=C/CC | 90 |
| O[C@H](/C=C\Br)C1CCC1 | 97 |
| C=CCC[C@H](Br)[C@H]1CO1 | 118 |

### C12H12O5 (±3 kJ/mol)

| isomer | ΔH relative to the lowest isomer listed (kJ/mol) |
| --- | --- |
| CC(=O)OCC(=O)OC(=O)Cc1ccccc1 | 0 |
| COc1ccc(CC(=O)OC(=O)CC=O)cc1 | 92 |

### C13H17N (±1 kJ/mol)

| isomer | ΔH relative to the lowest isomer listed (kJ/mol) |
| --- | --- |
| Nc1ccc(/C=C/CC2CCC2)cc1 | 0 |
| Nc1ccc(/C=C\CC2CCC2)cc1 | 8 |